**Computed conformers (isolated molecules, atoms numbered as in the SMILES, hydrogens last, from a machine-learned potential, ±0.4 kJ/mol)**

COc1cccc(CCCc2ccccc2)c1

conformer,shape,relative energy (kJ/mol)
1,C1-O2-C3-C4 -179°; C6-C7-C8-C9 -67°; C7-C8-C9-C10 -58°; C8-C9-C10-C11 -59°; C9-C10-C11-C12 -56°,0.00
2,C1-O2-C3-C4 0°; C6-C7-C8-C9 -64°; C7-C8-C9-C10 -61°; C8-C9-C10-C11 -61°; C9-C10-C11-C12 115°,0.98
3,C1-O2-C3-C4 -180°; C6-C7-C8-C9 116°; C7-C8-C9-C10 -61°; C8-C9-C10-C11 -61°; C9-C10-C11-C12 -62°,1.60
4,C1-O2-C3-C4 -1°; C6-C7-C8-C9 -123°; C7-C8-C9-C10 60°; C8-C9-C10-C11 62°; C9-C10-C11-C12 68°,2.00

CN(C[N+](=O)[O-])C(=O)COC(F)(F)F

conformer,shape,relative energy (kJ/mol)
1,C1-N2-C3-N4 78°; N2-C3-N4-O5 -177°; C1-N2-C7-O8 -162°; N2-C7-C9-O10 50°; C7-C9-O10-C11 80°,0.00
2,C1-N2-C3-N4 79°; N2-C3-N4-O5 1°; C1-N2-C7-O8 -164°; N2-C7-C9-O10 60°; C7-C9-O10-C11 -178°,0.70
3,C1-N2-C3-N4 -77°; N2-C3-N4-O5 174°; C1-N2-C7-O8 173°; N2-C7-C9-O10 63°; C7-C9-O10-C11 -169°,3.36
4,C1-N2-C3-N4 78°; N2-C3-N4-O5 -178°; C1-N2-C7-O8 9°; N2-C7-C9-O10 51°; C7-C9-O10-C11 90°,3.94
5,C1-N2-C3-N4 76°; N2-C3-N4-O5 3°; C1-N2-C7-O8 -167°; N2-C7-C9-O10 178°; C7-C9-O10-C11 -96°,5.09

CCc1cc(CCO)cc(N(C)[C@@H]2CCC[C@@](Cl)(COC)N2)c1

conformer,shape,relative energy (kJ/mol)
1,C1-C2-C3-C4 -87°; C4-C5-C6-C7 84°; C5-C6-C7-O8 65°; C6-C7-O8-H34 -54°; C9-C10-N11-C12 153°; N11 on C13 equatorial; Cl18 on C17 equatorial; C19 on C17 axial,0.00
2,C1-C2-C3-C4 98°; C4-C5-C6-C7 91°; C5-C6-C7-O8 -62°; C6-C7-O8-H34 55°; C9-C10-N11-C12 -24°; N11 on C13 equatorial; Cl18 on C17 equatorial; C19 on C17 axial,5.79
3,C1-C2-C3-C4 168°; C4-C5-C6-C7 81°; C5-C6-C7-O8 61°; C6-C7-O8-H34 -54°; C9-C10-N11-C12 -22°; N11 on C13 equatorial; Cl18 on C17 equatorial; C19 on C17 axial,8.76
4,C1-C2-C3-C4 92°; C4-C5-C6-C7 80°; C5-C6-C7-O8 59°; C6-C7-O8-H34 -53°; C9-C10-N11-C12 -175°; N11 on C13 equatorial; Cl18 on C17 equatorial; C19 on C17 axial,13.18
5,C1-C2-C3-C4 81°; C4-C5-C6-C7 93°; C5-C6-C7-O8 -62°; C6-C7-O8-H34 54°; C9-C10-N11-C12 4°; N11 on C13 equatorial; Cl18 on C17 equatorial; C19 on C17 axial,17.56

O=C(COc1ccccc1)OC[N+](=O)[O-]

conformer,shape,relative energy (kJ/mol)
1,O1-C2-C3-O4 5°; C2-C3-O4-C5 76°; C3-O4-C5-C6 174°; O1-C2-O11-C12 -7°; C2-O11-C12-N13 -79°,0.00
2,O1-C2-C3-O4 174°; C2-C3-O4-C5 84°; C3-O4-C5-C6 168°; O1-C2-O11-C12 4°; C2-O11-C12-N13 78°,2.17
3,O1-C2-C3-O4 154°; C2-C3-O4-C5 -68°; C3-O4-C5-C6 178°; O1-C2-O11-C12 3°; C2-O11-C12-N13 80°,2.20
4,O1-C2-C3-O4 12°; C2-C3-O4-C5 74°; C3-O4-C5-C6 -179°; O1-C2-O11-C12 8°; C2-O11-C12-N13 80°,3.21
5,O1-C2-C3-O4 10°; C2-C3-O4-C5 -179°; C3-O4-C5-C6 -179°; O1-C2-O11-C12 9°; C2-O11-C12-N13 80°,5.80